## Reaction energies (computed, isolated molecules, 298.15 K, from a machine-learned potential, ±0.03 eV)

reaction                                                                                     type                                             ΔH (eV)  ΔG (eV)
CC(=O)c1ccc(C(F)(F)F)s1 + O[N+](=O)[O-] ⇌ CC(=O)c1sc(C(F)(F)F)cc1[N+](=O)[O-] + O            nitration of the aromatic ring with nitric acid  -0.901   -0.825
C=CC=C(C(=O)C#CC)C(C)(C)C + O ⇌ CC#CC(=O)C(=CCCO)C(C)(C)C                                    addition of water to the C=C bond                -0.296   0.218
CP(CN(N)CCO)c1cccc(C(F)F)c1 + O[N+](=O)[O-] ⇌ CP(CN(N)CCO)c1ccc([N+](=O)[O-])c(C(F)F)c1 + O  nitration of the aromatic ring with nitric acid  -1.073   -1.009
CN(C)c1cc(F)ccn1 + ClCl ⇌ CN(C)c1cc(F)c(Cl)cn1 + Cl                                          chlorination of the aromatic ring                -1.115   -1.099
CP(C)C=CC(=O)O + CN ⇌ CNC(=O)C=CP(C)C + O                                                    condensation of the acid with methylamine        -0.330   -0.307
CC1CCN(S(C)(=O)=O)C(=O)C1 + ClCl ⇌ CC1CCN(S(=O)(=O)CCl)C(=O)C1 + Cl                          chlorination of a saturated carbon               -1.043   -1.002
CC(C)(C)c1cccc2cc(CN)[nH]c12 + ClCl ⇌ CC(C)(C)c1cc(Cl)cc2cc(CN)[nH]c12 + Cl                  chlorination of the aromatic ring                -1.306   -1.284
CC(=O)ON1CCC(C#N)C1 + C ⇌ C#N + CC(=O)ON1CCC(C)C1                                            exchange of groups with methane                  0.406    0.351